## Conformers, computed (isolated molecules, atoms numbered as in the SMILES, hydrogens last, from a machine-learned potential, ±0.004 eV)

### CC(=O)NC1=CCC[C@H]1B(O)O

conformer,shape,ΔE (eV)
1,C1-C2-N4-C5 -174°; C2-N4-C5-C6 177°; C8-C9-B10-O11 12°; C9-B10-O11-H23 179°; C9-B10-O12-H24 -1°; hydrogen bond O12-H···O3 1.79 Å,0.000
2,C1-C2-N4-C5 -178°; C2-N4-C5-C6 3°; C8-C9-B10-O11 -173°; C9-B10-O11-H23 -177°; C9-B10-O12-H24 -1°,0.155
3,C1-C2-N4-C5 178°; C2-N4-C5-C6 -1°; C8-C9-B10-O11 -92°; C9-B10-O11-H23 -2°; C9-B10-O12-H24 4°,0.242
4,C1-C2-N4-C5 177°; C2-N4-C5-C6 2°; C8-C9-B10-O11 44°; C9-B10-O11-H23 179°; C9-B10-O12-H24 5°,0.288

### O=C(O)CC(=O)C(=O)CS

conformer,shape,ΔE (eV)
1,O1-C2-O3-H11 0°; O1-C2-C4-C5 10°; C2-C4-C5-O6 -127°; C4-C5-C7-O8 19°; C5-C7-C9-S10 72°,0.000
2,O1-C2-O3-H11 0°; O1-C2-C4-C5 -6°; C2-C4-C5-O6 119°; C4-C5-C7-O8 -25°; C5-C7-C9-S10 165°,0.006
3,O1-C2-O3-H11 0°; O1-C2-C4-C5 -19°; C2-C4-C5-O6 118°; C4-C5-C7-O8 -8°; C5-C7-C9-S10 -76°,0.022
4,O1-C2-O3-H11 2°; O1-C2-C4-C5 -95°; C2-C4-C5-O6 -1°; C4-C5-C7-O8 -7°; C5-C7-C9-S10 -74°,0.034
5,O1-C2-O3-H11 0°; O1-C2-C4-C5 -7°; C2-C4-C5-O6 118°; C4-C5-C7-O8 -24°; C5-C7-C9-S10 175°,0.055